Torsional energies of O=C(O)C1=CCCS1(=O)=O (calculated, gas phase, the rest relaxed at each angle, atoms numbered as in the SMILES, hydrogens last, machine-learned potential, ±0.4 kJ/mol)

O1-C2-C4-C5 angle (degrees)  energy (kJ/mol)
-120                         14.7
-60                          12.0
0                            0.0
60                           12.0
120                          14.7
180                          4.3